Computed effects of one substituent (gas phase, 298.15 K, machine-learned potential, ±0.5 kcal/mol):

**Bond dissociation enthalpy**

substituent     molecule              product                      bond dissociation enthalpy (kcal/mol)
2-furyl         C#CCC(O)c1ccco1       C#CC[CH]c1ccco1 + [OH]       81.3
vinyl           C#CCC(O)C=C           C#CC[CH]C=C + [OH]           82.8
4-chlorophenyl  C#CCC(O)c1ccc(Cl)cc1  C#CC[CH]c1ccc(Cl)cc1 + [OH]  85.3
silyl           C#CCC(O)[SiH3]        C#CC[CH][SiH3] + [OH]        89.5
mercapto        C#CCC(O)S             C#CC[CH]S + [OH]             91.2
chloro          C#CCC(O)Cl            C#CC[CH]Cl + [OH]            97.3
methyl          C#CCC(C)O             C#CC[CH]C + [OH]             97.6
aminomethyl     C#CCC(O)CN            C#CC[CH]CN + [OH]            99.6

substituent     molecule              product                       bond dissociation enthalpy (kcal/mol)
methylsulfonyl  CS(=O)(=O)NC(=S)NC=O  CS(=O)(=O)NC(=S)[N]C=O + [H]  92.7
fluoromethyl    O=CNC(=S)NCF          O=C[N]C(=S)NCF + [H]          93.9
H               NC(=S)NC=O            NC(=S)[N]C=O + [H]            94.0
formyl          O=CNC(=S)NC=O         O=C[N]C(=S)NC=O + [H]         97.2
2-furyl         O=CNC(=S)Nc1ccco1     O=C[N]C(=S)Nc1ccco1 + [H]     99.9
2-hydroxyethyl  O=CNC(=S)NCCO         O=C[N]C(=S)NCCO + [H]         102.5

**Deprotonation enthalpy**

substituent  molecule                    product                        deprotonation enthalpy (kcal/mol)
formyl       O=Cc1cccc(NC(=O)CO)c1       O=Cc1cccc([N-]C(=O)CO)c1       332.7
carbamoyl    NC(=O)c1cccc(NC(=O)CO)c1    NC(=O)c1cccc([N-]C(=O)CO)c1    333.0
acetyl       CC(=O)c1cccc(NC(=O)CO)c1    CC(=O)c1cccc([N-]C(=O)CO)c1    333.6
carboxy      O=C(CO)Nc1cccc(C(=O)O)c1    O=C(CO)[N-]c1cccc(C(=O)O)c1    334.3
acetamido    CC(=O)Nc1cccc(NC(=O)CO)c1   CC(=O)Nc1cccc([N-]C(=O)CO)c1   335.4
tert-butyl   CC(C)(C)c1cccc(NC(=O)CO)c1  CC(C)(C)c1cccc([N-]C(=O)CO)c1  339.5
isopropyl    CC(C)c1cccc(NC(=O)CO)c1     CC(C)c1cccc([N-]C(=O)CO)c1     339.6
methyl       Cc1cccc(NC(=O)CO)c1         Cc1cccc([N-]C(=O)CO)c1         340.2